**Enthalpies of homolysis (computed, gas phase, 298.15 K, some bonds left out, machine-learned potential, ±2 kJ/mol)**

**C#CCc1cccc(C(F)F)c1**

bond: radicals formed | enthalpy of homolysis (kJ/mol)
- C-H: [C]#CCc1cccc(C(F)F)c1 + hydrogen atom, [H] | 558.1
- C-H: C#CCc1[c]ccc(C(F)F)c1 + hydrogen atom, [H] | 473.8
- C-H: C#CCc1c[c]cc(C(F)F)c1 + hydrogen atom, [H] | 473.1
- C-H: C#CCc1cc[c]c(C(F)F)c1 + hydrogen atom, [H] | 472.4
- C-C: [C]#C + [CH2]c1cccc(C(F)F)c1 | 467.2
- C-F: C#CCc1cccc([CH]F)c1 + fluorine atom, [F] | 448.6
- C-C: C#CCc1c[c]ccc1 + F[CH]F | 440.0
- C-H: C#CCc1cccc([C](F)F)c1 + hydrogen atom, [H] | 390.3
- C-C: C#C[CH2] + FC(F)c1c[c]ccc1 | 380.1
- C-H: C#C[CH]c1cccc(C(F)F)c1 + hydrogen atom, [H] | 330.9

**C#CCc1cccc(CCN)c1**

- C-H: [C]#CCc1cccc(CCN)c1 + hydrogen atom, [H] | 557.7
- C-H: C#CCc1[c]ccc(CCN)c1 + hydrogen atom, [H] | 473.5
- C-H: C#CCc1cc[c]c(CCN)c1 + hydrogen atom, [H] | 472.1
- C-H: C#CCc1c[c]cc(CCN)c1 + hydrogen atom, [H] | 469.4
- C-H: C#CCc1[c]c(CCN)ccc1 + hydrogen atom, [H] | 469.0
- C-C: [C]#C + [CH2]c1cccc(CCN)c1 | 467.7
- C-C: C#CCc1c[c]ccc1 + [CH2]CN | 433.0
- N-H: C#CCc1cccc(CC[NH])c1 + hydrogen atom, [H] | 421.7
- C-H: C#CCc1cccc(C[CH]N)c1 + hydrogen atom, [H] | 384.2
- C-C: C#C[CH2] + NCCc1c[c]ccc1 | 379.1
- C-H: C#CCc1cccc([CH]CN)c1 + hydrogen atom, [H] | 370.4
- C-N: C#CCc1cccc(C[CH2])c1 + amino radical, [NH2] | 364.1
- C-H: C#C[CH]c1cccc(CCN)c1 + hydrogen atom, [H] | 331.0
- C-C: C#CCc1cccc([CH2])c1 + [CH2]N | 296.6

**C#CCc1cccc(OS(C)(=O)=O)c1**

- C-H: [C]#CCc1cccc(OS(C)(=O)=O)c1 + hydrogen atom, [H] | 559.2
- C-H: C#CCc1cc[c]c(OS(C)(=O)=O)c1 + hydrogen atom, [H] | 484.8
- C-H: C#CCc1[c]c(OS(C)(=O)=O)ccc1 + hydrogen atom, [H] | 481.7
- C-H: C#CCc1[c]ccc(OS(C)(=O)=O)c1 + hydrogen atom, [H] | 474.4
- C-H: C#CCc1c[c]cc(OS(C)(=O)=O)c1 + hydrogen atom, [H] | 473.5
- C-C: [C]#C + [CH2]c1cccc(OS(C)(=O)=O)c1 | 471.0
- C-H: C#CCc1cccc(OS([CH2])(=O)=O)c1 + hydrogen atom, [H] | 438.2
- C-O: C#CCc1c[c]ccc1 + CS([O])(=O)=O | 421.0
- C-C: C#C[CH2] + CS(=O)(=O)Oc1c[c]ccc1 | 384.4
- C-H: C#C[CH]c1cccc(OS(C)(=O)=O)c1 + hydrogen atom, [H] | 333.7
- C-S: C#CCc1cccc(O[S](=O)=O)c1 + methyl radical, [CH3] | 330.0
- O-S: C#CCc1cccc([O])c1 + C[S](=O)=O | 247.6

**C#Cc1cccc(CCC#N)c1**

- C-C: [C]#C + N#CCCc1c[c]ccc1 | 584.8
- C-H: [C]#Cc1cccc(CCC#N)c1 + hydrogen atom, [H] | 547.8
- C-C: C#Cc1cccc(C[CH2])c1 + [C]#N | 506.9
- C-H: C#Cc1[c]ccc(CCC#N)c1 + hydrogen atom, [H] | 478.2
- C-H: C#Cc1[c]c(CCC#N)ccc1 + hydrogen atom, [H] | 476.0
- C-H: C#Cc1c[c]cc(CCC#N)c1 + hydrogen atom, [H] | 473.4
- C-H: C#Cc1cc[c]c(CCC#N)c1 + hydrogen atom, [H] | 473.2
- C-C: C#Cc1c[c]ccc1 + [CH2]CC#N | 435.4
- C-H: C#Cc1cccc(C[CH]C#N)c1 + hydrogen atom, [H] | 391.0
- C-H: C#Cc1cccc([CH]CC#N)c1 + hydrogen atom, [H] | 375.5
- C-C: C#Cc1cccc([CH2])c1 + [CH2]C#N | 298.0

**C#Cc1cccc(CCC(=O)O)c1**

- C-C: [C]#C + O=C(O)CCc1c[c]ccc1 | 584.7
- C-H: [C]#Cc1cccc(CCC(=O)O)c1 + hydrogen atom, [H] | 545.8
- C-H: C#Cc1[c]ccc(CCC(=O)O)c1 + hydrogen atom, [H] | 477.6
- C-H: C#Cc1[c]c(CCC(=O)O)ccc1 + hydrogen atom, [H] | 475.2
- C-H: C#Cc1cc[c]c(CCC(=O)O)c1 + hydrogen atom, [H] | 472.0
- C-H: C#Cc1c[c]cc(CCC(=O)O)c1 + hydrogen atom, [H] | 472.0
- O-H: C#Cc1cccc(CCC([O])=O)c1 + hydrogen atom, [H] | 459.9
- C-O: C#Cc1cccc(CC[C]=O)c1 + hydroxyl radical, [OH] | 458.2
- C-C: C#Cc1c[c]ccc1 + [CH2]CC(=O)O | 432.5
- C-H: C#Cc1cccc(C[CH]C(=O)O)c1 + hydrogen atom, [H] | 394.3
- C-C: C#Cc1cccc(C[CH2])c1 + O=[C]O | 391.8
- C-H: C#Cc1cccc([CH]CC(=O)O)c1 + hydrogen atom, [H] | 370.9
- C-C: C#Cc1cccc([CH2])c1 + [CH2]C(=O)O | 311.9

**C#Cc1cccc(CCOC)c1**

- C-C: [C]#C + COCCc1c[c]ccc1 | 584.4
- C-H: [C]#Cc1cccc(CCOC)c1 + hydrogen atom, [H] | 544.6
- C-H: C#Cc1[c]ccc(CCOC)c1 + hydrogen atom, [H] | 477.7
- C-H: C#Cc1[c]c(CCOC)ccc1 + hydrogen atom, [H] | 475.9
- C-H: C#Cc1cc[c]c(CCOC)c1 + hydrogen atom, [H] | 472.5
- C-H: C#Cc1c[c]cc(CCOC)c1 + hydrogen atom, [H] | 471.9
- C-C: C#Cc1c[c]ccc1 + [CH2]COC | 434.8
- C-H: C#Cc1cccc(CCO[CH2])c1 + hydrogen atom, [H] | 403.1
- C-H: C#Cc1cccc(C[CH]OC)c1 + hydrogen atom, [H] | 398.1
- C-H: C#Cc1cccc([CH]COC)c1 + hydrogen atom, [H] | 374.3
- C-O: C#Cc1cccc(C[CH2])c1 + methoxy radical, C[O] | 361.4
- C-O: C#Cc1cccc(CC[O])c1 + methyl radical, [CH3] | 350.5
- C-C: C#Cc1cccc([CH2])c1 + [CH2]OC | 313.7